Isomers, calculated (gas phase, 298.15 K)

C13H12N2O (±0.3 kcal/mol)

isomer	ΔH relative to the lowest isomer listed (kcal/mol)
C(=N\COc1ccccc1)/c1ccncc1	0.0
C(=N/COc1ccccc1)/c1ccncc1	6.8

C8H13NO2 (±0.2 kcal/mol)

isomer	ΔH relative to the lowest isomer listed (kcal/mol)
C=CC/C(CCC(=O)O)=N\C	0.0
C=CC/C(CCC(=O)O)=N/C	3.2

C7H15NOS (±0.2 kcal/mol)

isomer	ΔH relative to the lowest isomer listed (kcal/mol)
CC[C@H]1CN[C@H](SC)OC1	0.0
CC[C@H]1CN[C@@H](SC)OC1	1.5

C7H11F3O4S2 (±0.3 kcal/mol)

isomer	ΔH relative to the lowest isomer listed (kcal/mol)
CS(=O)(=O)CS[C@H]1CO[C@@H](OC(F)(F)F)C1	0.0
CS(=O)(=O)CS[C@H]1CO[C@H](OC(F)(F)F)C1	0.2

C12H22N6S (±0.8 kcal/mol)

isomer	ΔH relative to the lowest isomer listed (kcal/mol)
C[C@H]1CCCN(/C=N/c2nn[nH]c2SCN(C)C)C1	0.0
CS[C@H]1CC[C@@]2(N(C)c3nnn[nH]3)CNCC[C@@H]2C1	0.8
CN[C@H]1C[C@H](C)[C@H]2C[C@H](Nc3csnn3)[C@@H](NN)[C@@H]21	19.1

C6H4F4O (±0.5 kcal/mol)

isomer	ΔH relative to the lowest isomer listed (kcal/mol)
FCc1ccc(C(F)(F)F)o1	0.0
FC(F)c1ccc(C(F)F)o1	5.3